Electron affinities of radicals, computed (isolated molecules, 298.15 K, ±0.03 eV):

radical: anion | electron affinity (eV)
C[Si](C)(C)c1cc([NH])c(F)cc1N: C[Si](C)(C)c1cc([NH-])c(F)cc1N | 1.574
C[Si](C)(C)c1cc(N)c(F)cc1[NH]: C[Si](C)(C)c1cc(N)c(F)cc1[NH-] | 1.722
C[Si](C)(C)c1cc([NH])c2ccccc2c1: C[Si](C)(C)c1cc([NH-])c2ccccc2c1 | 1.881
C[Si](C)(C)c1cc([N]N)ccc1[Si](C)(CF)CB(O)O: C[Si](C)(C)c1cc([N-]N)ccc1[Si](C)(CF)CB(O)O | 1.641
C[Si](C)(C)c1cc(N[NH])ccc1[Si](C)(CF)CB(O)O: C[Si](C)(C)c1cc(N[NH-])ccc1[Si](C)(CF)CB(O)O | 1.159
C[Si](C)(C)c1cc([S])cc(OCc2ncccn2)n1: C[Si](C)(C)c1cc([S-])cc(OCc2ncccn2)n1 | 2.854
C[Si](C)(C)C1=C[N]C=C1: C[Si](C)(C)c1cc[n-]c1 | 2.423
C[Si](C)(C)c1ccc(C(=O)OC2CCC[N]C2)cc1: C[Si](C)(C)c1ccc(C(=O)OC2CCC[N-]C2)cc1 | 1.171
C[Si](C)(C)c1ccc(C([NH])=O)c2cnccc12: C[Si](C)(C)c1ccc(C([NH-])=O)c2cnccc12 | 3.319
C[Si](C)(C)c1ccc(C([NH])=O)cc1N: C[Si](C)(C)c1ccc(C([NH-])=O)cc1N | 3.054
C[Si](C)(C)c1ccc(C(N)=O)cc1[NH]: C[Si](C)(C)c1ccc(C(N)=O)cc1[NH-] | 2.162